Bond dissociation enthalpies (computed, gas phase, 298.15 K, machine-learned potential, ±0.02 eV):

C#CC1(C)OCCO1:

bond: radicals formed, bond dissociation enthalpy (eV)
C-C: [C]#C + C[C]1OCCO1, 5.069
C-C: C#C[C]1OCCO1 + [CH3] (methyl radical), 3.491
C-H: [C]#CC1(C)OCCO1 + [H] (hydrogen atom), 5.763
C-H: C#CC1([CH2])OCCO1 + [H] (hydrogen atom), 4.559
C-H: C#CC1(C)O[CH]CO1 + [H] (hydrogen atom), 4.158

Brc1ccncc1:

C-Br: [Br] (bromine atom) + [c]1ccncc1, 3.514
C-H: Brc1[c]cncc1 + [H] (hydrogen atom), 4.968
C-H: Brc1c[c]ncc1 + [H] (hydrogen atom), 4.661

N#CN1CCC(C=O)C1:

C-N: [C]#N + O=CC1CC[N]C1, 4.656
C-C: N#CN1C[CH]CC1 + [CH]=O (formyl radical), 3.491
C-H: N#CN1[CH]CC(C=O)C1 + [H] (hydrogen atom), 4.044
C-H: N#CN1C[CH]C(C=O)C1 + [H] (hydrogen atom), 4.328
C-H: N#CN1CC[C](C=O)C1 + [H] (hydrogen atom), 3.817
C-H: N#CN1CCC([C]=O)C1 + [H] (hydrogen atom), 3.912
C-H: N#CN1[CH]C(C=O)CC1 + [H] (hydrogen atom), 3.984